Calculated vibrations (gas phase, harmonic)

C=C(C)CNC(=O)COC, C7H13NO2:

Vibrational wavenumbers, cm⁻¹: 34, 49, 56, 66, 114, 156, 186, 229, 269, 277, 344, 397, 430, 471, 530, 574, 644, 673, 738, 836, 877, 919, 989, 1003, 1024, 1038, 1060, 1092, 1117, 1164, 1190, 1236, 1260, 1269, 1302, 1326, 1382, 1400, 1418, 1453, 1477, 1479, 1489, 1500, 1500, 1501, 1520, 1576, 1708, 1748, 3005, 3013, 3036, 3054, 3059, 3067, 3099, 3114, 3132, 3141, 3148, 3230, 3630
Zero-point energy: 519 kJ/mol
Entropy at 298.15 K (vibrations below 60 cm^-1 counted as 60): 456.6 J/(mol K)
Rotational constants (GHz): 2.297, 0.652, 0.585

CS[C@@H](C=O)/C=C\Cc1ccccc1, C12H14OS:

Vibrational wavenumbers, cm⁻¹: 20, 28, 43, 76, 89, 114, 148, 186, 202, 208, 286, 289, 336, 342, 410, 450, 493, 562, 586, 628, 659, 712, 721, 738, 763, 779, 847, 863, 921, 929, 938, 956, 988, 991, 1006, 1009, 1011, 1019, 1050, 1052, 1098, 1128, 1172, 1190, 1200, 1206, 1229, 1268, 1299, 1328, 1334, 1359, 1365, 1409, 1436, 1472, 1480, 1489, 1494, 1533, 1633, 1653, 1702, 1764, 2960, 3039, 3045, 3076, 3098, 3139, 3149, 3152, 3169, 3170, 3185, 3187, 3195, 3207
Zero-point energy: 601 kJ/mol
Entropy at 298.15 K (vibrations below 60 cm^-1 counted as 60): 504.6 J/(mol K)
Rotational constants (GHz): 1.378, 0.300, 0.267

C[C@@H]1CS[C@@H]([C@@H](N)O[C@@]2(F)CC[C@@]2(F)[C@@H](C)N2CCCOC2)C1, C16H28F2N2O2S:

Vibrational wavenumbers, cm⁻¹: 21, 28, 41, 61, 70, 80, 86, 98, 125, 150, 184, 197, 206, 224, 235, 246, 253, 266, 276, 288, 289, 299, 316, 330, 333, 350, 397, 408, 426, 428, 439, 459, 465, 482, 522, 532, 575, 596, 639, 663, 677, 752, 758, 761, 794, 808, 839, 861, 878, 879, 906, 915, 926, 940, 941, 949, 954, 971, 989, 1000, 1009, 1029, 1054, 1058, 1077, 1083, 1096, 1102, 1109, 1119, 1130, 1143, 1156, 1160, 1166, 1174, 1188, 1199, 1211, 1224, 1228, 1236, 1246, 1256, 1258, 1266, 1280, 1284, 1306, 1316, 1324, 1331, 1341, 1350, 1362, 1364, 1372, 1388, 1390, 1401, 1404, 1409, 1411, 1415, 1422, 1454, 1460, 1477, 1484, 1490, 1500, 1500, 1504, 1504, 1507, 1508, 1513, 1519, 1655, 2882, 2926, 2987, 3025, 3030, 3036, 3042, 3045, 3046, 3046, 3048, 3064, 3084, 3088, 3098, 3105, 3105, 3111, 3112, 3114, 3115, 3119, 3138, 3144, 3148, 3203, 3462, 3593
Zero-point energy: 1157 kJ/mol
Entropy at 298.15 K (vibrations below 60 cm^-1 counted as 60): 662.2 J/(mol K)
Rotational constants (GHz): 0.378, 0.163, 0.136

C[C@@H]1CS[C@@H]([C@@H](N)O[C@@]2(F)CC[C@]2(F)[C@@H](C)N2CCCOC2)C1, C16H28F2N2O2S:

Vibrational wavenumbers, cm⁻¹: 26, 31, 44, 52, 66, 78, 89, 127, 145, 147, 162, 176, 191, 213, 221, 244, 267, 285, 292, 317, 329, 336, 353, 358, 365, 380, 391, 404, 430, 435, 471, 488, 492, 505, 527, 538, 563, 626, 639, 664, 708, 738, 741, 762, 776, 797, 830, 860, 888, 897, 902, 910, 912, 940, 949, 951, 963, 971, 988, 992, 998, 1018, 1046, 1047, 1054, 1062, 1079, 1081, 1092, 1105, 1121, 1133, 1144, 1145, 1153, 1181, 1190, 1203, 1206, 1216, 1228, 1232, 1238, 1244, 1258, 1268, 1278, 1292, 1299, 1311, 1328, 1334, 1339, 1361, 1362, 1372, 1380, 1384, 1392, 1396, 1401, 1411, 1416, 1417, 1424, 1440, 1466, 1482, 1483, 1487, 1493, 1499, 1504, 1506, 1511, 1513, 1515, 1532, 1673, 2977, 3002, 3020, 3023, 3035, 3036, 3044, 3044, 3048, 3051, 3062, 3088, 3091, 3097, 3105, 3111, 3111, 3112, 3114, 3115, 3126, 3143, 3152, 3154, 3163, 3167, 3480, 3567
Zero-point energy: 1160 kJ/mol
Entropy at 298.15 K (vibrations below 60 cm^-1 counted as 60): 656.3 J/(mol K)
Rotational constants (GHz): 0.477, 0.132, 0.120